Calculated bond lengths and angles (gas phase, atoms numbered as in the SMILES, hydrogens last)

CN(CC(C)(C)C)C(=O)Cc1ccccc1

bond	length (Å)
C1-N2	1.454
N2-C3	1.457
C3-C4	1.536
C4-C5	1.527
C4-C6	1.526
C4-C7	1.527
N2-C8	1.361
C8=O9	1.224
C8-C10	1.520
C10-C11	1.511
C11:C12	1.393
C12:C13	1.392
C13:C14	1.389
C14:C15	1.392
C15:C16	1.389
C16:C11	1.397

angle	value (degrees)
C1-N2-C3	118.7
C1-N2-C8	122.1
C3-N2-C8	118.6
N2-C3-C4	115.2
C3-C4-C5	106.9
C3-C4-C6	110.5
C3-C4-C7	111.2
C5-C4-C6	109.6
C5-C4-C7	109.4
C6-C4-C7	109.2
N2-C8-O9	122.5
N2-C8-C10	117.0
O9-C8-C10	120.4
C8-C10-C11	110.9

N#C[C@H]1C[C@H](C=O)CCC1=O

bond	length (Å)
N1#C2	1.157
C2-C3	1.464
C3-C4	1.540
C4-C5	1.521
C5-C6	1.507
C6=O7	1.206
C5-C8	1.533
C8-C9	1.533
C9-C10	1.508
C10=O11	1.206
C10-C3	1.535

angle	value (degrees)
N1-C2-C3	177.5
C2-C3-C4	110.4
C2-C3-C10	109.6
C4-C3-C10	109.1
C3-C4-C5	111.0
C4-C5-C6	111.6
C4-C5-C8	111.3
C6-C5-C8	109.3
C5-C6-O7	124.3
C5-C8-C9	111.3
C8-C9-C10	110.1
C9-C10-O11	124.1
C9-C10-C3	114.8
O11-C10-C3	121.0

N#C[C@H]1C[C@@H](C=O)CCC1=O

bond	length (Å)
N1#C2	1.157
C2-C3	1.464
C3-C4	1.542
C4-C5	1.530
C5-C6	1.517
C6=O7	1.205
C5-C8	1.524
C8-C9	1.535
C9-C10	1.502
C10=O11	1.206
C10-C3	1.537

angle	value (degrees)
N1-C2-C3	178.5
C2-C3-C4	110.8
C2-C3-C10	110.2
C4-C3-C10	109.6
C3-C4-C5	112.7
C4-C5-C6	112.4
C4-C5-C8	112.1
C6-C5-C8	112.1
C5-C6-O7	123.7
C5-C8-C9	111.6
C8-C9-C10	109.9
C9-C10-O11	124.7
C9-C10-C3	114.8
O11-C10-C3	120.4

C(=N/[C@]12CCCN[C@@H]1NCC2)/c1cccnc1

bond	length (Å)
C1=N2	1.271
N2-C3	1.466
C3-C4	1.528
C4-C5	1.534
C5-C6	1.536
C6-N7	1.466
N7-C8	1.441
C8-N9	1.445
N9-C10	1.475
C10-C11	1.542
C1-C12	1.489
C12:C13	1.393
C13:C14	1.387
C14:C15	1.390
C15:N16	1.335
N16:C17	1.333
C8-C3	1.544
C17:C12	1.395
C11-C3	1.529

angle	value (degrees)
N2-C1-C12	131.6
C1-N2-C3	125.2
N2-C3-C4	115.2
N2-C3-C8	105.7
N2-C3-C11	109.0
C4-C3-C8	105.8
C4-C3-C11	119.8
C8-C3-C11	99.0
C3-C4-C5	108.8
C4-C5-C6	112.2
C5-C6-N7	115.2
C6-N7-C8	108.7
N7-C8-N9	113.9
N7-C8-C3	114.0